Computed geometry and vibrations (gas phase, Å, at the energy minimum)

**O=C[C@@H](O)[C@@H](O)C1CCC1, C7H12O3**

22
O=C[C@@H](O)[C@@H](O)C1CCC1 C7H12O3
C -0.0330 1.7925 -1.5398
C 0.8840 0.5980 -1.6489
H -2.2479 0.3674 0.2182
H 2.2918 1.0539 0.3391
O 2.1730 1.0293 -2.0072
H -1.8133 -0.8847 2.8425
C -0.2378 -1.6670 1.4180
C -0.3056 -0.8124 0.1315
O 1.4784 0.6684 0.6782
H -0.1135 -2.7413 1.3032
H -0.7341 -1.3980 -0.6852
H 0.4683 -0.0652 -2.4195
H -0.9564 0.8984 1.3223
O 0.3610 2.9070 -1.7931
C -1.4015 0.0413 0.8202
H -2.4228 -1.7897 1.4451
C 0.9867 -0.1838 -0.3387
C -1.6328 -1.1292 1.7992
H 1.7058 -0.9902 -0.5277
H 0.5303 -1.2768 2.0830
H 2.0925 1.9744 -2.1977
H -1.0732 1.6077 -1.2426

Harmonic vibrations (cm^-1): 56, 75, 122, 128, 181, 267, 272, 284, 328, 351, 419, 535, 568, 660, 684, 737, 776, 798, 842, 904, 936, 946, 963, 994, 1023, 1050, 1069, 1132, 1154, 1180, 1208, 1233, 1259, 1262, 1265, 1275, 1281, 1297, 1320, 1351, 1392, 1403, 1441, 1455, 1483, 1492, 1519, 1768, 2988, 3000, 3024, 3051, 3063, 3069, 3074, 3120, 3129, 3141, 3707, 3807
Zero-point energy: 5.103 eV
Entropy at 298.15 K (vibrations below 60 cm^-1 counted as 60): 416.0 J/(mol K)
Rotational constants (GHz): 2.616, 0.828, 0.725

**O=C[C@@H](O)[C@H](O)C1CCC1, C7H12O3**

22
O=C[C@@H](O)[C@H](O)C1CCC1 C7H12O3
C 0.2051 0.3012 0.7364
H 0.8317 -0.8955 -1.6162
C -0.7631 -0.3908 -2.9090
H 0.6383 1.3564 -2.9329
C -0.6839 0.1075 -0.4693
C 0.7546 -0.5042 2.6538
H -1.0913 1.9355 -0.8983
H 0.5667 -1.3103 3.3584
H 1.5163 0.1559 3.0644
C 1.0793 -0.8894 1.1929
H -1.4191 -1.2669 -2.7889
H -1.3644 -0.3141 2.1185
O -1.6070 1.1679 -0.6295
H 2.1221 -0.9038 0.8839
C -0.4593 0.2943 2.1294
H 0.8164 1.1947 0.5984
O 0.8354 1.1347 -2.0118
H -0.6839 1.2522 2.5907
H 0.6139 -1.8396 0.9231
C 0.1365 -0.0543 -1.7473
O -0.7588 0.2638 -3.9236
H -1.2855 -0.7951 -0.3230

Harmonic vibrations (cm^-1): 62, 73, 100, 138, 154, 231, 255, 292, 333, 387, 423, 447, 527, 651, 710, 741, 788, 798, 856, 908, 940, 943, 967, 987, 1021, 1057, 1086, 1119, 1160, 1183, 1207, 1228, 1259, 1264, 1267, 1272, 1285, 1298, 1315, 1344, 1391, 1413, 1424, 1445, 1484, 1491, 1518, 1776, 2976, 2989, 3033, 3044, 3058, 3071, 3072, 3114, 3125, 3137, 3705, 3792
Zero-point energy: 5.092 eV
Entropy at 298.15 K (vibrations below 60 cm^-1 counted as 60): 420.2 J/(mol K)
Rotational constants (GHz): 3.091, 0.714, 0.666

**O=C[C@@H](O)[C@H](O)C=O, C4H6O4**

14
O=C[C@@H](O)[C@H](O)C=O C4H6O4
H 0.1102 -1.3410 2.1109
O -1.3144 1.3704 -2.0046
H 0.9394 0.8782 1.1479
C 0.7744 -1.2318 1.2403
O -1.2743 -0.8760 -0.6130
H -1.4913 -0.6111 -1.5172
H -1.3765 0.4931 0.9130
C -0.8482 1.4604 -0.8972
O 1.5475 -2.0971 0.9149
C -0.7778 0.2625 0.0206
H -0.4542 2.4109 -0.5069
H 1.9532 -0.8258 -0.6402
O 1.5375 0.0473 -0.6316
C 0.6745 0.0600 0.4632

Harmonic vibrations (cm^-1): 69, 105, 119, 231, 270, 293, 309, 375, 400, 453, 679, 701, 776, 839, 882, 952, 992, 1046, 1156, 1193, 1245, 1301, 1327, 1344, 1393, 1406, 1423, 1454, 1781, 1786, 2977, 2979, 2987, 2996, 3720, 3721
Zero-point energy: 2.832 eV
Entropy at 298.15 K (vibrations below 60 cm^-1 counted as 60): 370.5 J/(mol K)
Rotational constants (GHz): 4.450, 1.334, 1.202

**O=C[C@@H](O)[C@@H](O)CCO, C5H10O4**

19
O=C[C@@H](O)[C@@H](O)CCO C5H10O4
C 0.4326 1.0844 0.1860
H -0.4771 0.1196 1.8721
O 1.7789 0.8241 0.4740
H -0.8035 -1.4499 -2.6763
H -0.7652 -2.0988 0.8126
H 0.2596 1.0984 -0.8989
C 0.2437 -1.6394 -1.0225
O -0.9574 -1.3275 -1.7387
C 0.0401 2.4399 0.7153
H 0.9189 -1.5960 0.9858
H -1.9063 -0.1420 -0.5052
H 2.1176 1.6281 0.8928
O -1.8149 0.2559 0.3687
H 0.5171 -2.6834 -1.1857
C -0.0094 -1.4009 0.4499
H -1.0094 2.7362 0.5971
O 0.8535 3.1533 1.2584
C -0.4841 0.0083 0.7858
H 1.0653 -1.0103 -1.3711

Harmonic vibrations (cm^-1): 64, 77, 118, 188, 217, 244, 278, 329, 347, 396, 411, 462, 510, 547, 600, 768, 819, 867, 910, 965, 1016, 1022, 1094, 1126, 1153, 1177, 1211, 1239, 1269, 1295, 1316, 1340, 1380, 1384, 1401, 1438, 1459, 1468, 1472, 1540, 1762, 2987, 3032, 3033, 3051, 3061, 3079, 3116, 3703, 3755, 3860
Zero-point energy: 4.299 eV
Entropy at 298.15 K (vibrations below 60 cm^-1 counted as 60): 406.2 J/(mol K)
Rotational constants (GHz): 2.906, 1.004, 0.885

**O=C[C@@H](O)[C@@H](O)F, C3H5FO3**

12
O=C[C@@H](O)[C@@H](O)F C3H5FO3
H 0.2998 0.6208 2.0752
H 0.1820 1.8915 -0.5133
O -0.5590 0.9131 -2.1475
F -1.6207 -0.3929 0.7001
H -0.4156 -1.0858 -1.9316
H 1.4815 -0.4523 -0.3169
C -0.2163 -0.0751 -1.5472
H -0.1910 -1.7854 0.7839
C 0.5030 0.0308 -0.2242
C -0.2753 -0.7038 0.8691
O 0.6677 1.3710 0.1422
O 0.1439 -0.3320 2.1102

Harmonic vibrations (cm^-1): 83, 121, 238, 279, 321, 412, 447, 530, 595, 735, 743, 854, 907, 1003, 1070, 1162, 1199, 1271, 1328, 1342, 1380, 1403, 1440, 1476, 1780, 2995, 3029, 3111, 3711, 3748
Zero-point energy: 2.400 eV
Entropy at 298.15 K (vibrations below 60 cm^-1 counted as 60): 347.0 J/(mol K)
Rotational constants (GHz): 4.661, 2.058, 1.691

**O=C[C@@H](O)[C@H](O)OC(F)(F)F, C4H5F3O4**

16
O=C[C@@H](O)[C@H](O)OC(F)(F)F C4H5F3O4
C 0.3328 -1.3954 -1.5291
C -0.1388 0.2470 2.1659
H 1.4292 -1.4303 -1.5405
C 0.2031 0.6546 -0.1195
H -0.0104 0.5847 -2.2182
H -0.4098 1.5277 0.1055
O -1.7035 -0.1523 -1.3132
F -0.0670 -0.7063 3.0695
O -0.3462 -2.3864 -1.6417
H 1.8607 1.4817 0.4064
O 1.5341 0.9682 -0.3363
F 0.7884 1.1812 2.4594
O 0.0634 -0.2893 0.9544
F -1.3213 0.8493 2.2721
C -0.3188 -0.0356 -1.3697
H -1.8958 -1.0988 -1.3652

Harmonic vibrations (cm^-1): 41, 66, 75, 109, 185, 216, 237, 322, 351, 382, 438, 441, 481, 550, 562, 624, 673, 715, 742, 844, 874, 996, 1047, 1082, 1136, 1174, 1187, 1236, 1268, 1304, 1325, 1346, 1391, 1420, 1456, 1469, 1776, 3024, 3033, 3088, 3715, 3838
Zero-point energy: 2.866 eV
Entropy at 298.15 K (vibrations below 60 cm^-1 counted as 60): 430.9 J/(mol K)
Rotational constants (GHz): 1.801, 0.709, 0.661